## Heats of reaction (computed, isolated molecules, 298.15 K, ±3 kJ/mol)

reaction	type	ΔH (kJ/mol)	Gibbs energy of reaction (kJ/mol)
N#Cc1cocn1 + chlorine, ClCl = N#Cc1coc(Cl)n1 + hydrogen chloride, Cl	chlorination of the aromatic ring	-103	-101
N#Cc1cocn1 + methane, C = hydrogen cyanide, C#N + Cc1cocn1	exchange of groups with methane	16	13
C#Cc1ccc(O)s1 + nitric acid, O[N+](=O)[O-] = C#Cc1sc(O)cc1[N+](=O)[O-] + water, O	nitration of the aromatic ring with nitric acid	-110	-104
C#Cc1ccc(O)s1 + nitric acid, O[N+](=O)[O-] = C#Cc1cc([N+](=O)[O-])c(O)s1 + water, O	nitration of the aromatic ring with nitric acid	-146	-137